Calculated geometry and vibrations (gas phase, Å, at the energy minimum)

O=C(C[C@H]1CCN[C@H]2CCO[C@H]12)c1cncnc1, C13H17N3O2

35
C13H17N3O2
O -1.984 -1.539 0.987
C -1.965 -0.335 0.827
C -0.748 0.391 0.308
C 0.389 -0.531 -0.097
C 0.101 -1.296 -1.397
C 1.294 -2.132 -1.855
N 2.488 -1.294 -2.015
C 2.796 -0.687 -0.737
C 3.968 0.274 -0.657
C 3.562 1.154 0.545
O 2.164 0.918 0.792
C 1.664 0.237 -0.343
C -3.175 0.476 1.166
C -4.330 -0.161 1.618
N -5.436 0.506 1.937
C -5.373 1.833 1.798
N -4.333 2.553 1.382
C -3.236 1.861 1.068
H -1.046 1.023 -0.535
H -0.408 1.074 1.093
H 0.566 -1.246 0.710
H -0.145 -0.577 -2.183
H -0.760 -1.948 -1.255
H 1.069 -2.600 -2.812
H 1.461 -2.934 -1.121
H 3.261 -1.863 -2.335
H 2.889 -1.438 0.065
H 4.929 -0.213 -0.503
H 4.014 0.858 -1.576
H 4.101 0.889 1.452
H 3.721 2.213 0.340
H 1.504 0.946 -1.170
H -4.345 -1.238 1.720
H -6.268 2.384 2.053
H -2.388 2.442 0.731

Vibrational wavenumbers, cm⁻¹: 25, 30, 56, 76, 87, 132, 153, 179, 188, 197, 274, 304, 364, 375, 395, 399, 426, 433, 481, 525, 556, 584, 608, 636, 682, 719, 735, 813, 826, 842, 850, 895, 925, 937, 948, 957, 969, 1003, 1006, 1016, 1031, 1064, 1080, 1082, 1108, 1122, 1134, 1146, 1155, 1172, 1187, 1198, 1202, 1210, 1220, 1238, 1248, 1261, 1280, 1299, 1302, 1319, 1342, 1360, 1370, 1378, 1381, 1390, 1408, 1426, 1446, 1447, 1461, 1466, 1476, 1489, 1505, 1510, 1534, 1604, 1629, 1747, 2929, 2953, 2955, 3019, 3029, 3048, 3052, 3065, 3066, 3092, 3098, 3106, 3124, 3182, 3195, 3198, 3525
Zero-point energy: 185.4 kcal/mol
Entropy at 298.15 K (vibrations below 60 cm^-1 counted as 60): 524.1 J/(mol K)
Rotational constants (GHz): 1.030, 0.186, 0.167

O=C(C[C@H]1CCN[C@@H]2CCO[C@H]12)c1cncnc1, C13H17N3O2

35
C13H17N3O2
O -0.998 -1.641 -2.485
C -0.910 -0.501 -2.074
C 0.289 -0.041 -1.285
C -0.017 0.066 0.220
C -0.501 -1.254 0.820
C 0.632 -2.262 0.914
N 1.674 -1.707 1.769
C 2.291 -0.503 1.233
C 3.061 0.196 2.346
C 1.933 0.848 3.143
O 0.869 1.084 2.213
C 1.230 0.558 0.944
C -2.022 0.465 -2.324
C -1.975 1.816 -2.002
N -2.984 2.650 -2.260
C -4.049 2.107 -2.846
N -4.217 0.829 -3.198
C -3.196 0.019 -2.933
H 1.081 -0.765 -1.469
H 0.629 0.929 -1.653
H -0.788 0.826 0.368
H -1.321 -1.666 0.231
H -0.871 -1.060 1.827
H 0.996 -2.519 -0.091
H 0.271 -3.182 1.371
H 2.390 -2.397 1.950
H 2.905 -0.687 0.341
H 3.729 0.947 1.923
H 3.649 -0.496 2.946
H 1.565 0.182 3.923
H 2.229 1.798 3.589
H 1.701 1.350 0.344
H -1.107 2.256 -1.527
H -4.872 2.775 -3.061
H -3.295 -1.023 -3.207

Vibrational wavenumbers, cm⁻¹: 15, 28, 49, 94, 98, 131, 159, 189, 197, 220, 270, 323, 364, 377, 389, 400, 411, 475, 484, 512, 610, 636, 659, 686, 700, 730, 740, 790, 815, 846, 853, 873, 922, 932, 947, 949, 971, 991, 1004, 1019, 1032, 1038, 1050, 1064, 1077, 1104, 1119, 1126, 1132, 1153, 1184, 1198, 1204, 1213, 1221, 1232, 1236, 1265, 1278, 1306, 1325, 1332, 1344, 1353, 1369, 1373, 1380, 1391, 1401, 1418, 1422, 1446, 1463, 1480, 1484, 1492, 1501, 1523, 1528, 1602, 1628, 1740, 2958, 2964, 2978, 3047, 3051, 3054, 3057, 3063, 3089, 3098, 3105, 3118, 3120, 3178, 3194, 3197, 3538
Zero-point energy: 185.7 kcal/mol
Entropy at 298.15 K (vibrations below 60 cm^-1 counted as 60): 516.8 J/(mol K)
Rotational constants (GHz): 0.982, 0.220, 0.195

O=C(C[C@H]1CCN[C@H]2COC[C@H]2C1)c1cccc2nscc12, C17H20N2O2S

42
C17H20N2O2S
O -0.194 -1.889 -1.342
C 0.865 -1.360 -1.057
C 0.903 -0.037 -0.315
C -0.459 0.433 0.188
C -0.917 -0.461 1.340
C -2.328 -0.205 1.842
N -2.527 1.160 2.323
C -2.900 2.098 1.272
C -3.542 3.355 1.886
O -2.948 4.477 1.261
C -1.603 4.093 1.031
C -1.689 2.668 0.496
C -0.380 1.905 0.614
C 2.154 -1.987 -1.459
C 3.358 -1.366 -1.230
C 4.598 -1.944 -1.621
C 4.648 -3.157 -2.243
C 3.428 -3.841 -2.500
N 3.373 -5.037 -3.102
S 1.812 -5.474 -3.213
C 1.140 -4.119 -2.478
C 2.173 -3.262 -2.116
H 1.326 0.702 -1.003
H 1.605 -0.109 0.520
H -1.169 0.336 -0.639
H -0.222 -0.325 2.174
H -0.860 -1.505 1.027
H -2.523 -0.884 2.673
H -3.045 -0.452 1.045
H -3.259 1.156 3.021
H -3.593 1.624 0.565
H -3.327 3.367 2.962
H -4.617 3.415 1.733
H -1.038 4.109 1.972
H -1.161 4.804 0.337
H -1.969 2.723 -0.559
H -0.017 1.962 1.643
H 0.355 2.424 -0.009
H 3.379 -0.403 -0.741
H 5.511 -1.403 -1.417
H 5.580 -3.611 -2.546
H 0.083 -3.981 -2.338

Vibrational wavenumbers, cm⁻¹: 17, 26, 29, 59, 86, 118, 136, 155, 171, 187, 206, 246, 246, 263, 307, 316, 340, 377, 401, 427, 436, 452, 462, 517, 538, 547, 558, 573, 604, 630, 640, 674, 682, 744, 758, 783, 806, 808, 820, 841, 858, 866, 888, 903, 916, 927, 948, 951, 967, 976, 992, 994, 1025, 1046, 1067, 1081, 1090, 1092, 1107, 1123, 1142, 1151, 1161, 1166, 1191, 1200, 1213, 1230, 1248, 1260, 1279, 1295, 1296, 1306, 1321, 1325, 1332, 1354, 1360, 1368, 1374, 1382, 1394, 1397, 1404, 1406, 1421, 1428, 1456, 1460, 1477, 1492, 1494, 1503, 1508, 1521, 1533, 1573, 1648, 1726, 2954, 2970, 2984, 2990, 3014, 3018, 3021, 3032, 3042, 3064, 3070, 3076, 3086, 3115, 3118, 3192, 3209, 3217, 3279, 3526
Zero-point energy: 219.5 kcal/mol
Entropy at 298.15 K (vibrations below 60 cm^-1 counted as 60): 580.7 J/(mol K)
Rotational constants (GHz): 0.761, 0.094, 0.088

O=C(C[C@H]1CCN[C@H]2COC[C@@H]2C1)c1cccc2nscc12, C17H20N2O2S

42
C17H20N2O2S
O 1.161 1.036 1.987
C 0.401 1.498 1.154
C -0.730 0.663 0.585
C -0.691 -0.801 1.008
C -2.080 -1.405 0.752
C -2.185 -2.928 0.744
N -1.945 -3.476 -0.591
C -0.544 -3.519 -0.952
C -0.313 -4.045 -2.359
O 0.961 -3.544 -2.757
C 1.355 -2.505 -1.860
C 0.128 -2.151 -1.031
C 0.469 -1.537 0.318
C 0.554 2.904 0.689
C -0.318 3.462 -0.214
C -0.188 4.805 -0.667
C 0.821 5.607 -0.221
C 1.749 5.076 0.716
N 2.773 5.783 1.213
S 3.592 4.829 2.242
C 2.644 3.450 2.083
C 1.623 3.724 1.180
H -0.718 0.733 -0.507
H -1.670 1.126 0.904
H -0.496 -0.828 2.081
H -2.468 -1.058 -0.209
H -2.751 -1.008 1.517
H -3.199 -3.211 1.023
H -1.510 -3.359 1.499
H -2.324 -4.414 -0.634
H 0.045 -4.124 -0.242
H -1.096 -3.667 -3.023
H -0.291 -5.133 -2.417
H 2.159 -2.871 -1.212
H 1.734 -1.663 -2.438
H -0.520 -1.490 -1.616
H 1.305 -0.843 0.212
H 0.836 -2.337 0.967
H -1.138 2.874 -0.601
H -0.906 5.185 -1.379
H 0.936 6.627 -0.557
H 2.833 2.534 2.613

Vibrational wavenumbers, cm⁻¹: 15, 21, 41, 75, 85, 102, 120, 136, 167, 180, 187, 210, 247, 269, 299, 322, 330, 374, 377, 431, 433, 457, 485, 496, 520, 532, 550, 570, 600, 612, 637, 674, 678, 745, 761, 791, 808, 818, 824, 848, 858, 866, 891, 898, 907, 930, 945, 949, 969, 977, 993, 995, 1027, 1046, 1069, 1090, 1093, 1106, 1110, 1126, 1138, 1149, 1166, 1177, 1188, 1192, 1211, 1222, 1230, 1255, 1263, 1272, 1292, 1308, 1313, 1324, 1325, 1342, 1364, 1366, 1379, 1387, 1391, 1396, 1399, 1410, 1414, 1440, 1456, 1459, 1486, 1495, 1501, 1508, 1527, 1533, 1536, 1572, 1648, 1725, 2920, 2950, 3005, 3018, 3022, 3024, 3027, 3034, 3052, 3062, 3070, 3078, 3085, 3086, 3086, 3193, 3209, 3217, 3280, 3517
Zero-point energy: 219.2 kcal/mol
Entropy at 298.15 K (vibrations below 60 cm^-1 counted as 60): 585.6 J/(mol K)
Rotational constants (GHz): 0.582, 0.105, 0.103

O=C(C[C@H]1CCN[C@@H]2COC[C@H]2C1)c1cccc2nscc12, C17H20N2O2S

42
C17H20N2O2S
O -1.673 0.332 -2.885
C -1.659 -0.250 -1.814
C -1.792 0.525 -0.524
C -0.429 0.750 0.155
C 0.438 1.687 -0.696
C 1.953 1.494 -0.578
N 2.517 1.370 0.766
C 1.814 2.077 1.814
C 2.669 2.270 3.058
O 1.765 2.476 4.139
C 0.447 2.093 3.737
C 0.598 1.361 2.414
C -0.654 1.316 1.560
C -1.458 -1.725 -1.759
C -1.529 -2.422 -0.577
C -1.350 -3.832 -0.512
C -1.091 -4.565 -1.634
C -1.001 -3.889 -2.881
N -0.748 -4.518 -4.037
S -0.729 -3.406 -5.222
C -1.052 -2.055 -4.276
C -1.186 -2.468 -2.955
H -2.236 1.488 -0.777
H -2.467 0.012 0.162
H 0.074 -0.220 0.244
H 0.174 2.717 -0.440
H 0.185 1.574 -1.752
H 2.244 0.598 -1.128
H 2.434 2.335 -1.083
H 2.596 0.395 1.022
H 1.512 3.056 1.432
H 3.339 3.124 2.987
H 3.268 1.370 3.234
H -0.169 2.989 3.611
H 0.006 1.479 4.523
H 0.923 0.332 2.619
H -1.068 2.326 1.463
H -1.412 0.718 2.075
H -1.731 -1.897 0.345
H -1.426 -4.322 0.448
H -0.957 -5.636 -1.604
H -1.140 -1.059 -4.672

Vibrational wavenumbers, cm⁻¹: 15, 22, 32, 68, 77, 108, 121, 136, 156, 188, 190, 207, 248, 254, 298, 322, 335, 364, 375, 405, 448, 452, 476, 499, 531, 547, 565, 570, 582, 624, 639, 672, 722, 729, 743, 750, 809, 819, 835, 838, 847, 861, 870, 906, 915, 929, 942, 955, 969, 975, 985, 994, 1025, 1067, 1069, 1082, 1094, 1102, 1107, 1128, 1137, 1144, 1165, 1168, 1179, 1203, 1210, 1219, 1224, 1256, 1273, 1282, 1300, 1302, 1313, 1321, 1325, 1344, 1354, 1357, 1374, 1380, 1387, 1397, 1400, 1406, 1417, 1426, 1456, 1485, 1497, 1502, 1508, 1513, 1528, 1533, 1535, 1571, 1647, 1717, 2987, 3002, 3004, 3007, 3010, 3024, 3032, 3043, 3051, 3056, 3069, 3081, 3084, 3107, 3108, 3191, 3206, 3217, 3281, 3534
Zero-point energy: 219.3 kcal/mol
Entropy at 298.15 K (vibrations below 60 cm^-1 counted as 60): 586.7 J/(mol K)
Rotational constants (GHz): 0.610, 0.113, 0.109

O=C(C[C@H]1CCN[C@@H]2COC[C@@H]2C1)c1cccc2nscc12, C17H20N2O2S

42
C17H20N2O2S
O 1.310 1.470 1.581
C 1.015 1.392 0.402
C -0.436 1.281 -0.027
C -1.387 0.978 1.127
C -2.845 1.138 0.698
C -3.344 0.164 -0.366
N -3.243 -1.254 -0.059
C -1.936 -1.862 -0.231
C -2.058 -3.378 -0.108
O -1.875 -3.639 1.274
C -0.725 -2.880 1.616
C -0.836 -1.553 0.838
C -1.126 -0.388 1.778
C 2.073 1.426 -0.645
C 1.763 1.430 -1.983
C 2.763 1.477 -2.994
C 4.089 1.514 -2.676
C 4.461 1.510 -1.304
N 5.735 1.545 -0.891
S 5.739 1.532 0.734
C 4.075 1.480 0.967
C 3.459 1.471 -0.279
H -0.710 2.237 -0.488
H -0.521 0.533 -0.816
H -1.197 1.729 1.897
H -3.007 2.158 0.333
H -3.473 1.025 1.587
H -2.814 0.325 -1.309
H -4.393 0.390 -0.568
H -3.618 -1.462 0.858
H -1.591 -1.583 -1.228
H -1.275 -3.881 -0.688
H -3.035 -3.743 -0.408
H -0.721 -2.744 2.696
H 0.176 -3.432 1.324
H 0.109 -1.364 0.323
H -1.986 -0.641 2.405
H -0.272 -0.293 2.450
H 0.729 1.405 -2.294
H 2.455 1.481 -4.030
H 4.861 1.546 -3.432
H 3.611 1.463 1.937

Vibrational wavenumbers, cm⁻¹: 12, 20, 45, 65, 79, 118, 130, 174, 187, 206, 220, 247, 253, 276, 314, 335, 369, 379, 400, 424, 434, 439, 455, 517, 546, 550, 567, 596, 610, 646, 675, 681, 722, 737, 744, 770, 808, 822, 825, 845, 856, 865, 877, 888, 905, 914, 929, 947, 949, 967, 972, 994, 999, 1023, 1034, 1058, 1069, 1083, 1094, 1108, 1130, 1164, 1166, 1170, 1187, 1198, 1209, 1228, 1231, 1260, 1262, 1271, 1300, 1304, 1316, 1321, 1326, 1351, 1356, 1362, 1377, 1381, 1396, 1397, 1399, 1402, 1407, 1424, 1456, 1467, 1479, 1495, 1499, 1506, 1509, 1523, 1533, 1572, 1648, 1724, 2986, 2998, 3007, 3022, 3024, 3026, 3038, 3050, 3051, 3056, 3070, 3084, 3092, 3107, 3140, 3192, 3208, 3216, 3279, 3531
Zero-point energy: 219.7 kcal/mol
Entropy at 298.15 K (vibrations below 60 cm^-1 counted as 60): 575.5 J/(mol K)
Rotational constants (GHz): 0.507, 0.129, 0.124